## Conformers of O=CCOC(=O)/C=C\CCO (calculated, isolated molecules, atoms numbered as in the SMILES, hydrogens last, machine-learned potential, ±0.004 eV)

conformer  shape                                                                                                                    energy above the lowest (eV)
1          O1-C2-C3-O4 1°; C2-C3-O4-C5 -178°; C3-O4-C5-O6 0°; O4-C5-C7-C8 9°; C7-C8-C9-C10 -84°; hydrogen bond O11-H···O1 2.11 Å    0.000
2          O1-C2-C3-O4 0°; C2-C3-O4-C5 -178°; C3-O4-C5-O6 -1°; O4-C5-C7-C8 164°; C7-C8-C9-C10 94°; hydrogen bond O11-H···O6 2.00 Å  0.019
3          O1-C2-C3-O4 0°; C2-C3-O4-C5 74°; C3-O4-C5-O6 7°; O4-C5-C7-C8 -174°; C7-C8-C9-C10 -84°                                    0.031
4          O1-C2-C3-O4 -2°; C2-C3-O4-C5 -77°; C3-O4-C5-O6 -9°; O4-C5-C7-C8 -38°; C7-C8-C9-C10 105°                                  0.043
5          O1-C2-C3-O4 -1°; C2-C3-O4-C5 -74°; C3-O4-C5-O6 -5°; O4-C5-C7-C8 173°; C7-C8-C9-C10 86°                                   0.050